Enthalpies of isomers (computed, isolated molecules, 298.15 K, ±2 kJ/mol):

C10H10N2O:

isomer: enthalpy above the lowest of these (kJ/mol)
- C#CCC[C@@](N)(C#N)c1ccco1: 231.4
- C#CCOC(=N)Cc1ccncc1: 198.7
- C/N=C(/CC#N)Oc1ccccc1: 59.3
- COc1cc(-c2ccccc2)n[nH]1: 46.4
- C[C@@H]1C[C@@H](C#N)c2ccncc2O1: 1.9
- CC(=N)OCc1ccc(C#N)cc1: 0.0

C8H7NO3S:

- O=[N+]([O-])C(=S)COc1ccccc1: 385.5
- O=C(/C=C/[N+](=O)[O-])Cc1cccs1: 348.6
- O=[N+]([O-])CC(=S)Oc1ccccc1: 319.8
- N#C[C@@](O)(CC(=O)O)c1cccs1: 0.0

C5H9FOS:

- CS[C@@H]1C[C@@H](F)CO1: 18.8
- CC(=O)CSCCF: 0.0

C15H15BrO:

- COc1ccc([C@@H](Br)Cc2ccccc2)cc1: 15.8
- Cc1ccc(C[C@@H](Br)Oc2ccccc2)cc1: 0.0